# Electron affinities of radicals (calculated, gas phase, 298.15 K, ±0.6 kcal/mol)

radical,anion,electron affinity (kcal/mol)
CC(=O)CC=Cc1cccc([NH])c1,CC(=O)CC=Cc1cccc([NH-])c1,43.4
CC(=O)[CH]C=Cc1cccc(N)c1,CC(=O)[CH-]C=Cc1cccc(N)c1,45.1
CC(=O)[CH]C=Cc1cccc(CO)c1,CC(=O)[CH-]C=Cc1cccc(CO)c1,48.5
CC(=O)[CH]C=Cc1cccc(NC(C)=O)c1,CC(=O)[CH-]C=Cc1cccc(NC(C)=O)c1,49.0
CC(=O)[CH]C=Cc1cccc(F)c1,CC(=O)[CH-]C=Cc1cccc(F)c1,49.7
[CH2]C(=O)CC=Cc1cccc(N)c1,[CH2-]C(=O)CC=Cc1cccc(N)c1,50.0
[CH2]C(=O)CC=Cc1cccc(F)c1,[CH2-]C(=O)CC=Cc1cccc(F)c1,51.1
CC(=O)[CH]C=Cc1cccc(C(N)=O)c1,CC(=O)[CH-]C=Cc1cccc(C(N)=O)c1,51.4
[CH2]C(=O)Nc1cccc(C=CCC(C)=O)c1,[CH2-]C(=O)Nc1cccc(C=CCC(C)=O)c1,51.6
CC(=O)CC=Cc1cccc(C[O])c1,CC(=O)CC=Cc1cccc(C[O-])c1,53.9
CC(=O)[CH]C=Cc1cccc(C#N)c1,CC(=O)[CH-]C=Cc1cccc(C#N)c1,54.7
[CH2]C(=O)CC=Cc1cccc(C#N)c1,[CH2-]C(=O)CC=Cc1cccc(C#N)c1,56.0
[CH2]C(=O)CC=Cc1cccc(CO)c1,[CH2-]C(=O)CC=Cc1cccc(CO)c1,57.9
[CH2]C(=O)CC=Cc1cccc(NC(C)=O)c1,[CH2-]C(=O)CC=Cc1cccc(NC(C)=O)c1,58.7
[CH2]C(=O)CC=Cc1cccc(C(N)=O)c1,[CH2-]C(=O)CC=Cc1cccc(C(N)=O)c1,62.7
CC(=O)CC=Cc1cccc([N]C(C)=O)c1,CC(=O)CC=Cc1cccc([N-]C(C)=O)c1,65.9
CC(=O)CC=Cc1cccc(C([NH])=O)c1,CC(=O)CC=Cc1cccc(C([NH-])=O)c1,73.9